# Calculated electron affinities of radicals (isolated molecules, 298.15 K, ±0.6 kcal/mol)

radical: anion; electron affinity (kcal/mol)
C=CC=C(C(=O)[C](F)F)c1ccc(Cl)cc1: C=CC=C(C(=O)[C-](F)F)c1ccc(Cl)cc1; 52.3